## Enthalpies of isomers, calculated (gas phase, 298.15 K)

### C11H21BN2O5Si (±0.013 eV)

isomer: ΔH relative to the lowest isomer listed (eV)
CC(=O)[C@@]12CNN([Si](C)(C)C)[C@H]1O[C@@H](B(O)OC=O)C2: 1.035
CC(=O)[C@@]12CNN([Si](C)(C)C)[C@H]1O[C@H](B(O)OC=O)C2: 0.989
CC(=O)[C@@]12CNN([Si](C)(C)C)[C@@H]1O[C@H](B(O)OC=O)C2: 0.021
CC(=O)[C@@]12CNN([Si](C)(C)C)[C@@H]1O[C@@H](B(O)OC=O)C2: 0.000

### C13H27N7O2 (±0.04 eV)

CNCCN[C@@H]1[N@@](CN)[C@]1(OCC#N)O[C@@H]1CC[C@H](NN)C1: 1.417
CO[C@@H]1CCC[C@H](NN)[C@]1(CN)NCCN(C)c1nnco1: 0.476
CC(C)(C)N(Cn1nnnc1OCN)[C@@]1(C)CCCN[C@H]1O: 0.000